Calculated reaction energies (gas phase, 298.15 K, ±3 kJ/mol)

{"reaction": "COC(=O)c1csnn1 + ClCl -> COC(=O)c1nnsc1Cl + Cl", "type": "chlorination of the aromatic ring", "delta_h_kj_per_mol": -87.6, "gibbs_energy_of_reaction_kj_per_mol": -85.0}
{"reaction": "COC(=O)c1csnn1 + C -> COC=O + Cc1csnn1", "type": "exchange of groups with methane", "delta_h_kj_per_mol": 19.9, "gibbs_energy_of_reaction_kj_per_mol": 9.9}
{"reaction": "COC(=O)c1csnn1 + O[N+](=O)[O-] -> COC(=O)c1nnsc1[N+](=O)[O-] + O", "type": "nitration of the aromatic ring with nitric acid", "delta_h_kj_per_mol": -57.7, "gibbs_energy_of_reaction_kj_per_mol": -52.4}
{"reaction": "COC(=O)c1csnn1 + O -> CO + O=C(O)c1csnn1", "type": "hydrolysis of the C(=O)-O bond", "delta_h_kj_per_mol": 19.7, "gibbs_energy_of_reaction_kj_per_mol": 16.2}
{"reaction": "COC(=O)c1csnn1 + ClCl -> O=C(OCCl)c1csnn1 + Cl", "type": "chlorination of a saturated carbon", "delta_h_kj_per_mol": -114.8, "gibbs_energy_of_reaction_kj_per_mol": -111.5}
{"reaction": "CB(C)CC1CO1 + ClCl -> CB(C)C(Cl)C1CO1 + Cl", "type": "chlorination of a saturated carbon", "delta_h_kj_per_mol": -120.0, "gibbs_energy_of_reaction_kj_per_mol": -117.3}
{"reaction": "CB(C)CC1CO1 + ClCl -> CB(C)CC1(Cl)CO1 + Cl", "type": "chlorination of a saturated carbon", "delta_h_kj_per_mol": -135.5, "gibbs_energy_of_reaction_kj_per_mol": -131.6}
{"reaction": "CB(C)CC1CO1 + O -> CB(C)CC(O)CO", "type": "opening of the epoxide with water", "delta_h_kj_per_mol": -99.8, "gibbs_energy_of_reaction_kj_per_mol": -44.9}
{"reaction": "CN(CN)C(=O)CN + C -> CCN + CN(C=O)CN", "type": "exchange of groups with methane", "delta_h_kj_per_mol": 27.9, "gibbs_energy_of_reaction_kj_per_mol": 22.2}
{"reaction": "CN(CN)C(=O)CN + ClCl -> CN(CN)C(=O)C(N)Cl + Cl", "type": "chlorination of a saturated carbon", "delta_h_kj_per_mol": -135.4, "gibbs_energy_of_reaction_kj_per_mol": -130.5}
{"reaction": "CN(CN)C(=O)CN + ClCl -> NCC(=O)N(CN)CCl + Cl", "type": "chlorination of a saturated carbon", "delta_h_kj_per_mol": -133.4, "gibbs_energy_of_reaction_kj_per_mol": -126.9}
{"reaction": "CN(CN)C(=O)CN + O -> CNCN + NCC(=O)O", "type": "hydrolysis of the C(=O)-N bond", "delta_h_kj_per_mol": 25.3, "gibbs_energy_of_reaction_kj_per_mol": 21.6}
{"reaction": "CN(CN)C(=O)CN + C -> CC(=O)N(C)CN + CN", "type": "exchange of groups with methane", "delta_h_kj_per_mol": 18.2, "gibbs_energy_of_reaction_kj_per_mol": 12.3}
{"reaction": "CP(C)C1C=CNC=C1 + Br -> CP(C)C1C=CNC(Br)C1", "type": "addition of hydrogen bromide to the C=C bond", "delta_h_kj_per_mol": -61.4, "gibbs_energy_of_reaction_kj_per_mol": -16.4}
{"reaction": "CP(C)C1C=CNC=C1 + Br -> CP(C)C1C=CNCC1Br", "type": "addition of hydrogen bromide to the C=C bond", "delta_h_kj_per_mol": -43.0, "gibbs_energy_of_reaction_kj_per_mol": 2.4}
{"reaction": "CP(C)C1C=CNC=C1 + BrBr -> CP(C)C1C=CNC(Br)C1Br", "type": "addition of bromine to the C=C bond", "delta_h_kj_per_mol": -106.8, "gibbs_energy_of_reaction_kj_per_mol": -58.5}
{"reaction": "CP(C)C1C=CNC=C1 + Cl -> CP(C)C1C=CNCC1Cl", "type": "addition of hydrogen chloride to the C=C bond", "delta_h_kj_per_mol": -33.9, "gibbs_energy_of_reaction_kj_per_mol": 11.3}
{"reaction": "CP(C)C1C=CNC=C1 + ClCl -> CP(C)C1(Cl)C=CNC=C1 + Cl", "type": "chlorination of a saturated carbon", "delta_h_kj_per_mol": -141.8, "gibbs_energy_of_reaction_kj_per_mol": -141.3}
{"reaction": "CP(C)C1C=CNC=C1 + ClCl -> CP(CCl)C1C=CNC=C1 + Cl", "type": "chlorination of a saturated carbon", "delta_h_kj_per_mol": -111.3, "gibbs_energy_of_reaction_kj_per_mol": -108.4}
{"reaction": "CP(C)C1C=CNC=C1 + O -> CP(C)C1C=CNCC1O", "type": "addition of water to the C=C bond", "delta_h_kj_per_mol": -22.2, "gibbs_energy_of_reaction_kj_per_mol": 26.1}
{"reaction": "CP(C)C1C=CNC=C1 + Cl -> CP(C)C1C=CNC(Cl)C1", "type": "addition of hydrogen chloride to the C=C bond", "delta_h_kj_per_mol": -51.4, "gibbs_energy_of_reaction_kj_per_mol": -6.5}
{"reaction": "C#CCC1CN1C#C + ClCl -> C#CC(Cl)C1CN1C#C + Cl", "type": "chlorination of a saturated carbon", "delta_h_kj_per_mol": -110.1, "gibbs_energy_of_reaction_kj_per_mol": -108.2}
{"reaction": "C#CCC1CN1C#C + C -> C#CC + C#CN1CC1C", "type": "exchange of groups with methane", "delta_h_kj_per_mol": 3.9, "gibbs_energy_of_reaction_kj_per_mol": -0.5}
{"reaction": "C#CCC1CN1C#C + C -> C#C + C#CN1CC1CC", "type": "exchange of groups with methane", "delta_h_kj_per_mol": 20.4, "gibbs_energy_of_reaction_kj_per_mol": 20.7}
{"reaction": "C#CCC1CN1C#C + [H][H] -> C#CCC1CN1C=C", "type": "hydrogenation of the C#C bond to C=C", "delta_h_kj_per_mol": -190.8, "gibbs_energy_of_reaction_kj_per_mol": -154.2}
{"reaction": "C#CCC1CN1C#C + ClCl -> C#CCC1(Cl)CN1C#C + Cl", "type": "chlorination of a saturated carbon", "delta_h_kj_per_mol": -119.4, "gibbs_energy_of_reaction_kj_per_mol": -116.5}
{"reaction": "C#CCC1CN1C#C + [H][H] -> C#CN1CC1CC=C", "type": "hydrogenation of the C#C bond to C=C", "delta_h_kj_per_mol": -173.8, "gibbs_energy_of_reaction_kj_per_mol": -135.6}
{"reaction": "CCC(O)C(=O)CO + CN -> CCC(O)C(CO)=NC + O", "type": "imine formation with methylamine", "delta_h_kj_per_mol": 5.9, "gibbs_energy_of_reaction_kj_per_mol": 10.7}
{"reaction": "CCC(O)C(=O)CO -> CCC(O)C(=O)C=O + [H][H]", "type": "loss of hydrogen from the alcohol", "delta_h_kj_per_mol": 102.6, "gibbs_energy_of_reaction_kj_per_mol": 64.7}
{"reaction": "CCC(O)C(=O)CO + C#N -> CCC(O)C(O)(C#N)CO", "type": "addition of hydrogen cyanide to the carbonyl group", "delta_h_kj_per_mol": -42.1, "gibbs_energy_of_reaction_kj_per_mol": 4.6}
{"reaction": "CCC(O)C(=O)CO + ClCl -> CCC(O)C(=O)C(O)Cl + Cl", "type": "chlorination of a saturated carbon", "delta_h_kj_per_mol": -127.9, "gibbs_energy_of_reaction_kj_per_mol": -123.2}
{"reaction": "CCC(O)C(=O)CO + ClCl -> CCC(O)(Cl)C(=O)CO + Cl", "type": "chlorination of a saturated carbon", "delta_h_kj_per_mol": -138.1, "gibbs_energy_of_reaction_kj_per_mol": -134.3}
{"reaction": "CCC(O)C(=O)CO + CO -> CCC(O)C(O)(CO)OC", "type": "addition of methanol to the carbonyl group", "delta_h_kj_per_mol": -35.8, "gibbs_energy_of_reaction_kj_per_mol": 21.9}
{"reaction": "CCC(O)C(=O)CO + NO -> CCC(O)C(CO)=NO + O", "type": "oxime formation", "delta_h_kj_per_mol": -32.2, "gibbs_energy_of_reaction_kj_per_mol": -25.5}
{"reaction": "CCC(O)C(=O)CO -> CCC(=O)C(=O)CO + [H][H]", "type": "loss of hydrogen from the alcohol", "delta_h_kj_per_mol": 79.4, "gibbs_energy_of_reaction_kj_per_mol": 40.2}
{"reaction": "CN(C)C1CC(S)CO1 + ClCl -> CN(C)C1(Cl)CC(S)CO1 + Cl", "type": "chlorination of a saturated carbon", "delta_h_kj_per_mol": -156.8, "gibbs_energy_of_reaction_kj_per_mol": -155.9}
{"reaction": "CN(C)C1CC(S)CO1 + ClCl -> CN(CCl)C1CC(S)CO1 + Cl", "type": "chlorination of a saturated carbon", "delta_h_kj_per_mol": -132.6, "gibbs_energy_of_reaction_kj_per_mol": -130.5}
{"reaction": "C#CCCC(O)(O)Br + ClCl -> C#CCC(Cl)C(O)(O)Br + Cl", "type": "chlorination of a saturated carbon", "delta_h_kj_per_mol": -115.5, "gibbs_energy_of_reaction_kj_per_mol": -114.3}
{"reaction": "C#CCCC(O)(O)Br + Cl -> C#CCCC(O)(O)Cl + Br", "type": "exchange of bromine for chlorine", "delta_h_kj_per_mol": -4.0, "gibbs_energy_of_reaction_kj_per_mol": -3.7}
{"reaction": "C#CCCC(O)(O)Br -> C#CCC=C(O)Br + O", "type": "loss of water", "delta_h_kj_per_mol": 87.0, "gibbs_energy_of_reaction_kj_per_mol": 33.8}
{"reaction": "C#CCCC(O)(O)Br + [H][H] -> C=CCCC(O)(O)Br", "type": "hydrogenation of the C#C bond to C=C", "delta_h_kj_per_mol": -167.0, "gibbs_energy_of_reaction_kj_per_mol": -129.6}
{"reaction": "C#CCCC(O)(O)Br + N -> C#CCCC(N)(O)O + Br", "type": "exchange of bromine for amino", "delta_h_kj_per_mol": -12.3, "gibbs_energy_of_reaction_kj_per_mol": -10.3}
{"reaction": "C#CCCC(O)(O)Br + C -> C#C + CCCC(O)(O)Br", "type": "exchange of groups with methane", "delta_h_kj_per_mol": 30.5, "gibbs_energy_of_reaction_kj_per_mol": 25.0}
{"reaction": "C#CCCC(O)(O)Br + ClCl -> C#CC(Cl)CC(O)(O)Br + Cl", "type": "chlorination of a saturated carbon", "delta_h_kj_per_mol": -112.9, "gibbs_energy_of_reaction_kj_per_mol": -110.6}
{"reaction": "C#CCCC(O)(O)Br + C -> C#CCC + CC(O)(O)Br", "type": "exchange of groups with methane", "delta_h_kj_per_mol": 12.4, "gibbs_energy_of_reaction_kj_per_mol": -1.5}